## Computed tautomers (gas phase, 298.15 K, ±0.2 to 0.6 kcal/mol)

tautomer A,tautomer B,ΔH (A to B) (kcal/mol),ΔG (A to B) (kcal/mol)
C=C(O)OC1COOC1,CC(=O)OC1COOC1,-26.4,-27.1
CC(C)(C)CC=C1CC=CC(=S)C1,CC(C)(C)CCc1cccc(S)c1,-27.3,-28.1
CC(C)(C)CC=C1C=CCC(=S)C1,CC(C)(C)CCc1cccc(S)c1,-28.3,-29.0
CC(C)(C)CCC1=CC=CC(=S)C1,CC(C)(C)CCc1cccc(S)c1,-23.8,-24.0
CC(C)(C)CC=C1C=C(S)C=CC1,CC(C)(C)CCc1cccc(S)c1,-27.5,-27.4
O=C1CC=C(c2ccccc2)O1,Oc1ccc(-c2ccccc2)o1,10.8,10.5
COC=C(O)OCC(C)(C)C,COCC(=O)OCC(C)(C)C,-24.5,-24.6
CC(F)=CO,CC(F)C=O,-6.0,-6.6